Geometry (calculated, gas phase, Å, at the energy minimum):

27
C9H15NO2
H -1.9255 -0.6391 2.5579
C -0.1944 2.1636 -3.4517
N 1.9527 0.0945 0.3718
H 1.6144 2.2301 0.0286
C 0.0171 0.7936 0.7446
H 2.4958 -0.3737 -0.3457
C -1.4641 0.4898 0.7092
C 0.0217 -1.3268 1.7780
H 0.7075 2.2005 -4.0570
H 0.2784 1.1810 1.7312
H -0.8022 3.0456 -3.6143
H -2.1022 1.2631 1.1305
C 0.8848 1.1424 -1.6517
H -0.7497 1.2620 -3.6955
C 1.1873 1.2505 -0.1778
O 0.1414 2.1803 -2.0595
H 1.1803 -3.1491 1.8796
H -1.8102 0.2722 -0.3010
C 0.1442 -2.8382 1.7480
H -2.0475 -1.6026 1.0996
C 0.6367 -0.5663 0.6245
H -0.2085 -3.2289 0.7918
H 0.2840 -1.0355 -0.3057
O 1.2509 0.2531 -2.3793
H -0.4481 -3.3019 2.5370
C -1.4637 -0.8230 1.5892
H 0.4189 -0.9372 2.7177

Structure: COC(=O)[C@@H]1N[C@@H]2[C@@H]1CC[C@H]2C

27
C9H15NO2
H 2.0313 1.3334 -1.4062
H -0.0952 -0.4668 4.8474
C -0.3986 0.2802 0.9056
C -1.3288 -0.7375 -3.0286
C 0.8196 -0.1783 4.3369
H 0.9828 2.3481 -0.4219
H 1.4458 -1.0568 4.2055
H 1.7457 -0.1433 0.4466
H -0.9985 1.5890 -1.6765
H -1.5841 -1.3392 0.4271
H -0.7828 1.2863 1.0873
H 1.3452 0.5884 4.8936
C 0.0034 -0.8275 -0.8558
O -0.4898 -1.5208 2.5012
H -2.2251 -0.4939 -2.4594
H 0.3189 -1.8702 -0.8136
C -0.1002 -0.2704 -2.2716
H -1.3960 -0.2529 -4.0025
C 1.0390 1.3993 -0.9558
O 0.5139 0.4086 3.0664
C 0.8318 0.1981 -0.0334
H 0.2052 1.7959 -2.9507
C -0.0299 1.2424 -2.0423
N -1.1968 -0.5225 -0.0294
H 0.8055 -0.5788 -2.8062
H -1.3089 -1.8156 -3.1916
C -0.1536 -0.3953 2.2278

Structure: COC(=O)[C@@H]1N[C@@H]2[C@H]1CC[C@@H]2C

27
C9H15NO2
C -0.6237 2.9113 1.3937
H -0.7581 -4.6134 -1.4626
H 1.4294 1.0575 -1.7197
H -0.1422 3.8796 1.5272
H 1.8088 2.9368 0.1893
C 0.5897 -1.0718 -0.1100
O -0.2127 -2.6219 -1.6838
N 0.6548 -0.7101 1.3118
H -1.0680 0.1289 -1.0069
H 2.3019 1.2799 0.5454
H 0.8749 1.7382 2.4049
C -1.0412 -3.7360 -2.0375
H -0.8744 -3.8989 -3.0958
H -1.2439 0.3248 1.5467
C 0.4006 1.7836 1.4234
C -0.1495 0.2511 -0.4383
H -1.1605 2.9354 0.4438
C -0.2550 0.4476 1.1028
C -0.2618 -2.2813 -0.3888
O -0.9254 -2.8626 0.4337
H 0.1116 2.1679 -1.3813
H 0.2474 -1.4337 1.8918
C 0.7370 1.3877 -0.9455
H 1.5596 -1.1996 -0.5952
C 1.4484 1.9154 0.3087
H -2.0853 -3.5048 -1.8434
H -1.3624 2.7882 2.1857

Structure: COC(=O)[C@@H]1N[C@@H]2[C@H]1CC[C@H]2C

40
C10H19N3O6S2
O -3.5587 -1.1806 0.4915
H 0.7767 -1.4823 1.8023
C 0.3647 -0.9533 -0.1584
H 3.1114 -0.3630 0.2852
S 0.7190 0.2500 -1.4932
H 2.7918 -2.4183 2.5247
O -0.4813 2.8223 1.1741
H -1.3364 4.0671 -0.2387
C -1.3634 1.8288 1.1054
N 0.8834 -2.2227 -0.6136
C -0.7562 0.4874 1.4632
C -1.0210 -0.7201 0.4498
C 1.1566 -0.7030 1.1269
C 2.5642 -1.1446 0.8076
H 1.0793 1.3395 1.1438
C 0.2997 -0.6282 -2.9656
H 3.4985 -0.8017 2.7141
H 0.3678 -2.9861 -0.1932
H -3.3496 1.1720 -0.9331
N 0.7081 0.5565 1.6704
O -0.1988 1.3530 -1.3416
O 2.1261 0.5359 -1.5320
H -1.2416 0.2048 2.3985
H -0.1728 4.7940 0.9048
C -1.0001 4.1037 0.7938
H 4.3095 -2.0168 1.7203
O -2.1717 -2.0904 -1.3559
H -3.8702 -0.1001 -2.0872
H -1.1854 -1.5961 1.0882
H 2.8366 -2.1668 -0.9511
H -2.2305 0.6104 -2.2136
O -2.5333 1.9770 0.8629
C -3.0339 0.3351 -1.5418
H -1.8283 4.3807 1.4395
H -0.6625 -1.1183 -2.8381
H 1.0716 -1.3601 -3.1707
N 2.2683 -2.2879 -0.1234
C 3.3387 -1.6244 2.0169
S -2.5397 -0.9933 -0.4961
H 0.2636 0.1400 -3.7363

Structure: COC(=O)[C@@H]1N[C@@H]2[C@@H](C)NN[C@@]2(S(C)(=O)=O)[C@@H]1S(C)(=O)=O

40
C10H19N3O6S2
C -0.7501 1.5768 -0.3932
C -3.0798 -1.0934 0.9111
S 0.5082 -1.4716 -0.0509
H 4.7188 0.3023 -0.4493
H 1.2109 2.0434 0.9816
C 1.3931 1.2391 0.2599
H -2.9200 1.1280 -3.7630
H -2.4459 -1.9004 0.5659
H -3.8016 -1.4489 1.6452
H -1.0712 2.5892 -0.1442
O -1.1918 0.9318 -2.6281
H -1.4975 0.3709 -4.5379
H -3.5675 -0.5889 0.0875
H 3.1723 -0.9161 1.1747
O 1.7569 -1.7867 -0.6862
C 3.6989 0.5184 -0.7680
H -0.5700 1.5519 1.7635
H 0.7337 0.9363 -1.6537
N 2.8787 -0.0258 1.5589
O -2.9931 1.2020 2.1048
O -0.6665 -1.3487 -0.8786
O -2.9213 0.9687 -1.2042
H -2.4632 -0.5361 -3.3399
C -0.7076 0.7798 0.9979
N 0.6381 1.6192 -0.9099
S -2.1481 0.0776 1.8399
C -2.0888 0.4410 -3.6331
H -0.5329 -2.3658 1.8837
O -1.5490 -0.6351 2.9403
H -0.1365 -3.5688 0.6016
C 0.6522 0.0689 0.9267
C -1.7464 1.1007 -1.4307
H 3.7465 1.3327 -1.4903
C 0.2134 -2.7102 1.1729
H 3.3405 1.8779 0.8104
H 3.2875 -0.3617 -1.2490
H 1.3461 0.3286 2.8380
H 1.1462 -2.9261 1.6800
N 1.5219 -0.2647 2.0364
C 2.8848 0.9638 0.4293

Structure: COC(=O)[C@@H]1N[C@@H]2[C@H](C)NN[C@@]2(S(C)(=O)=O)[C@@H]1S(C)(=O)=O

40
C10H19N3O6S2
H 2.6473 -2.9536 -3.3131
H 0.2239 3.2821 -2.1060
H -1.7331 1.0729 -2.1902
H -0.6220 3.4502 -0.5239
H 0.7714 4.4968 -0.9160
H -2.3433 0.3103 2.4719
C -1.1300 -1.7777 2.9676
H 0.5848 -1.9769 0.4850
C 1.5948 -0.4198 -0.3538
H -1.8277 -1.7274 3.8037
H 0.1468 -0.2292 3.6679
C 0.4132 -0.2468 1.5519
O 1.8418 -2.4931 -1.4547
H -1.6825 -2.0941 2.0875
H -2.7481 1.6671 -0.8198
C -0.4573 -0.4317 2.7842
C -2.4437 0.8097 -1.4135
C 1.8499 -3.2827 -2.6531
N -1.1523 1.4741 1.4154
C 1.6393 -1.1950 -1.6572
O 2.6468 2.3219 -1.1239
O -1.1328 -1.4381 -1.0919
H 2.6041 -0.0345 -0.1879
O 1.5293 -0.6770 -2.7384
C -0.4589 0.5247 0.5547
H 0.8942 -3.1875 -3.1608
H 2.0144 -4.3018 -2.3247
N 1.1797 -1.2242 0.8134
C 0.6107 0.8098 -0.5139
S 1.4650 2.3736 -0.3211
N -1.4286 0.7119 2.6366
H -3.3119 0.3220 -1.8517
O -2.8319 -0.7638 0.5791
S -1.7704 -0.4054 -0.3171
C 0.3292 3.5119 -1.0491
H -0.4924 2.1963 1.6866
H 1.1322 0.5292 1.8343
H -0.3781 -2.5286 3.2077
O 1.5683 2.6939 1.0776
H 0.2579 0.8305 -1.5434

Structure: COC(=O)[C@@H]1N[C@@H]2[C@H](C)NN[C@@]2(S(C)(=O)=O)[C@H]1S(C)(=O)=O